Calculated bonds broken and formed (isolated molecules, 298.15 K, bond dissociation enthalpies in kJ/mol, machine-learned potential, ±2 kJ/mol)

CN(C)C1CC(CO)C(=O)O1 + CCl -> CC1CC(N(C)C)OC1=O + OCCl
Broken: C-C in CN(C)C1CC(CO)C(=O)O1 349.0, C-Cl in CCl 349.7
Formed: C-C in CC1CC(N(C)C)OC1=O 353.3, C-Cl in OCCl 348.1
ΔH = 698.7 - 701.4 = -2.7 kJ/mol